Computed vibrations (gas phase, harmonic)

N#CCC#CB(O)O, C4H4BNO2:

Frequencies (harmonic, cm-1): 19, 57, 124, 146, 322, 328, 353, 359, 498, 532, 545, 594, 670, 686, 921, 934, 1008, 1038, 1074, 1249, 1342, 1373, 1444, 1462, 2285, 2307, 3063, 3105, 3857, 3888
Zero-point energy: 212.8 kJ/mol
Entropy at 298.15 K (vibrations below 60 cm^-1 counted as 60): 385.5 J/(mol K)
Rotational constants (GHz): 5.664, 0.773, 0.683

CO[C@H]1C[C@H](NC(C)=O)CCC1=O, C9H15NO3:

Frequencies (harmonic, cm-1): 44, 48, 58, 79, 83, 106, 145, 177, 221, 264, 278, 304, 354, 374, 388, 448, 467, 495, 520, 613, 629, 660, 741, 774, 825, 877, 947, 963, 987, 997, 1012, 1038, 1059, 1102, 1130, 1146, 1154, 1168, 1189, 1199, 1230, 1260, 1274, 1289, 1315, 1342, 1354, 1362, 1365, 1396, 1404, 1420, 1473, 1479, 1481, 1484, 1495, 1504, 1504, 1515, 1546, 1746, 1777, 3007, 3020, 3027, 3032, 3051, 3056, 3068, 3085, 3097, 3112, 3130, 3136, 3149, 3154, 3647
Zero-point energy: 627.1 kJ/mol
Entropy at 298.15 K (vibrations below 60 cm^-1 counted as 60): 496.4 J/(mol K)
Rotational constants (GHz): 1.628, 0.416, 0.390

CO[C@H]1C[C@@H](NC(C)=O)CCC1=O, C9H15NO3:

Frequencies (harmonic, cm-1): 41, 50, 60, 80, 98, 124, 150, 190, 226, 253, 272, 297, 342, 372, 391, 432, 459, 508, 520, 604, 626, 666, 721, 756, 854, 892, 930, 954, 998, 1011, 1036, 1060, 1070, 1084, 1129, 1136, 1164, 1179, 1184, 1193, 1241, 1250, 1264, 1280, 1307, 1334, 1349, 1354, 1380, 1400, 1404, 1418, 1479, 1479, 1481, 1495, 1496, 1497, 1510, 1524, 1546, 1744, 1786, 2946, 3008, 3028, 3030, 3039, 3055, 3057, 3099, 3103, 3111, 3125, 3138, 3150, 3154, 3649
Zero-point energy: 627.0 kJ/mol
Entropy at 298.15 K (vibrations below 60 cm^-1 counted as 60): 494.0 J/(mol K)
Rotational constants (GHz): 1.816, 0.383, 0.342

O/N=C\[C@H]1CCS[C@H]2C[C@@]12[C@@H](O)c1cnccn1, C12H15N3O2S:

Frequencies (harmonic, cm-1): 34, 46, 65, 72, 83, 145, 155, 192, 218, 219, 241, 268, 292, 333, 350, 372, 401, 408, 428, 456, 483, 537, 566, 581, 597, 622, 670, 684, 710, 732, 772, 792, 850, 864, 872, 899, 913, 921, 951, 956, 970, 986, 994, 1034, 1039, 1040, 1062, 1069, 1080, 1096, 1117, 1127, 1169, 1179, 1199, 1215, 1228, 1249, 1284, 1288, 1301, 1319, 1328, 1333, 1347, 1366, 1373, 1393, 1409, 1426, 1458, 1474, 1484, 1492, 1511, 1582, 1629, 1705, 3036, 3044, 3045, 3049, 3086, 3110, 3136, 3167, 3180, 3181, 3182, 3198, 3231, 3751, 3840
Zero-point energy: 695.9 kJ/mol
Entropy at 298.15 K (vibrations below 60 cm^-1 counted as 60): 534.3 J/(mol K)
Rotational constants (GHz): 0.689, 0.308, 0.241

CC(C)(CCc1ncno1)[C@H](C(F)(F)F)S(=O)(=O)c1nnon1, C10H12F3N5O4S:

Frequencies (harmonic, cm-1): 27, 34, 44, 50, 64, 76, 85, 96, 128, 164, 174, 195, 213, 220, 252, 260, 273, 278, 310, 319, 328, 349, 350, 367, 385, 406, 419, 496, 518, 540, 559, 571, 624, 634, 649, 663, 665, 714, 742, 749, 776, 814, 870, 906, 916, 923, 927, 954, 963, 971, 973, 1005, 1018, 1034, 1051, 1074, 1076, 1134, 1160, 1168, 1186, 1191, 1199, 1234, 1251, 1254, 1268, 1276, 1290, 1319, 1346, 1369, 1380, 1405, 1416, 1422, 1436, 1441, 1488, 1496, 1497, 1508, 1521, 1525, 1526, 1528, 1625, 3049, 3055, 3059, 3061, 3074, 3123, 3126, 3131, 3134, 3150, 3152, 3273
Zero-point energy: 648.9 kJ/mol
Entropy at 298.15 K (vibrations below 60 cm^-1 counted as 60): 629.7 J/(mol K)
Rotational constants (GHz): 0.360, 0.207, 0.184